# Calculated reaction enthalpies from bond strengths (isolated molecules, 298.15 K, bond dissociation enthalpies in kJ/mol, machine-learned potential, ±2 kJ/mol)

CC(=O)C1CCCCC1c1ccccc1 + BrBr -> BrC1CCCCC1c1ccccc1 + CC(=O)Br; broken C-C in CC(=O)C1CCCCC1c1ccccc1 348.7, Br-Br in BrBr 192.5; formed C-Br in BrC1CCCCC1c1ccccc1 300.3, C-Br in CC(=O)Br 290.0; ΔH 541.2 - 590.3 = -49.1 kJ/mol

CCc1ccc(C(=O)OC)[nH]1 + [H][H] -> CCc1ccc(C=O)[nH]1 + CO; broken C-O in CCc1ccc(C(=O)OC)[nH]1 419.7, H-H in [H][H] 435.4; formed C-H in CCc1ccc(C=O)[nH]1 385.4, O-H in CO 438.1; ΔH 855.1 - 823.5 = 31.6 kJ/mol

COC(=O)CC(=O)OCN + [H][H] -> COC=O + CC(=O)OCN; broken C-C in COC(=O)CC(=O)OCN 366.5, H-H in [H][H] 435.4; formed C-H in COC=O 415.9, C-H in CC(=O)OCN 412.0; ΔH 801.9 - 827.9 = -26.0 kJ/mol

N#CCCC(Cl)C(=O)O + [H][H] -> CC#N + CC(Cl)C(=O)O; broken C-C in N#CCCC(Cl)C(=O)O 346.7, H-H in [H][H] 435.4; formed C-H in CC#N 403.1, C-H in CC(Cl)C(=O)O 426.0; ΔH 782.1 - 829.1 = -47.0 kJ/mol